Bonds broken and formed, calculated (gas phase, 298.15 K, bond dissociation enthalpies in kcal/mol, from a machine-learned potential, ±0.5 kcal/mol):

CN=C(C)CCCl + hydrogen sulfide, S → CN=C(C)CS + chloromethane, CCl
Broken: C-C in CN=C(C)CCCl 78.7, S-H in hydrogen sulfide, S 90.9
Formed: C-S in CN=C(C)CS 64.6, C-H in chloromethane, CCl 99.1
ΔH = 169.6 - 163.7 = 5.9 kcal/mol